Geometry, computed (gas phase, Å, at the energy minimum)

21
C9H8FNO2
H -3.5578 -2.0914 -1.5745
H -0.0282 -2.0881 0.5921
H -2.3735 -1.2765 -2.6342
O -1.3041 -3.3448 -1.1730
N 2.3850 2.4585 1.7086
C -2.6655 -1.4695 -1.6038
C 0.9240 0.5543 1.6117
H 2.8819 3.3284 -0.0860
O 0.0635 -0.2251 -1.8202
C 0.0684 -0.3130 -0.6110
C 1.5780 1.6526 -0.4063
C 1.6963 1.4833 2.3018
H 0.3930 -0.2108 2.1590
H 1.5496 1.7424 -1.4820
F -2.9394 -0.2624 -0.9865
C -0.7148 -1.4051 0.0923
C 2.3163 2.5295 0.3747
H -1.3683 -0.9519 0.8393
H 1.7639 1.4407 3.3808
C -1.5306 -2.1896 -0.9077
C 0.8623 0.6386 0.2247

Structure: O=C(CF)CC(=O)c1ccncc1

16
C5H6O5
H -2.1503 -1.5174 -0.9140
C -0.5117 -0.8002 0.2343
C 0.4290 -0.4775 -0.9103
H 2.9887 1.8517 0.5487
C 1.5681 0.3559 -0.4003
H -2.1020 -1.3070 1.7840
H -0.1023 0.0663 -1.6920
C 1.1677 1.7013 0.2214
H -2.2770 0.1591 -0.3737
O -0.0903 -1.0125 1.3490
H 0.8255 -1.4054 -1.3196
O 2.7361 0.0562 -0.4492
O 2.1943 2.3878 0.7038
O 0.0283 2.0754 0.2377
C -1.9849 -0.8509 -0.0618
O -2.7193 -1.2827 1.0422

Structure: O=C(CO)CC(=O)C(=O)O

18
C6H8O4
H 0.2963 -1.6035 0.4802
O 1.4208 2.5654 1.7965
C 0.7501 -0.7206 0.0384
C 1.7051 1.4864 0.9584
H 2.6366 0.9898 1.2549
H 1.8301 1.8102 -0.0805
C 0.0670 -0.3581 -1.2739
O -0.3477 0.5858 1.7121
H 0.5928 2.3470 2.2423
H -3.2983 -1.0964 -0.7735
O -1.5231 -2.2438 -0.9551
C -1.2564 -0.9852 -1.5681
C -2.2538 -1.1124 -0.4947
C 0.6129 0.4523 0.9842
H -1.5826 -0.8783 -2.5941
H -2.0046 -0.7731 0.5032
H 1.7996 -0.9028 -0.1873
O 0.5550 0.4373 -2.0430

Structure: O=C(CO)CC(=O)[C@@H]1CO1